Computed geometry (gas phase, Å, at the energy minimum)

29
C13H13FOS
H -0.89 -3.95 0.16
H 1.46 1.62 2.94
H -0.19 1.07 3.23
H -0.87 1.83 0.90
C -0.95 -2.96 0.60
C 0.14 1.57 0.55
C 0.11 1.28 -0.92
C 0.12 -2.02 0.60
O 1.36 -0.26 3.63
C 0.66 0.38 1.37
H 1.65 0.11 1.01
C -1.06 0.47 -2.89
C -2.07 -2.48 1.21
H 1.09 -2.20 0.16
C 0.10 0.63 -3.62
H -1.95 0.67 -0.96
C 1.27 1.11 -3.05
C -0.20 -0.84 1.21
H -3.01 -2.97 1.36
F 0.10 0.32 -4.93
C 0.79 0.77 2.84
C -1.05 0.80 -1.54
C 1.26 1.43 -1.69
H 0.81 -1.04 3.53
H 0.78 2.43 0.74
H -1.95 0.10 -3.38
H 2.16 1.80 -1.23
S -1.82 -0.88 1.80
H 2.16 1.23 -3.65
SMILES: OC[C@H](Cc1ccc(F)cc1)c1cccs1

38
C11H18N4O3S2
C -1.81 4.07 0.63
H 0.13 3.70 1.51
H -0.28 -1.23 -1.83
C -1.58 -4.85 1.30
H 0.93 1.58 1.99
N -3.31 -6.15 0.16
H -0.86 -0.18 2.27
N 3.86 1.86 -1.27
S -2.20 -6.41 1.42
H -2.43 3.68 -0.17
H 3.98 2.52 -2.03
H -0.20 1.19 -1.50
C -0.75 -0.86 0.24
H -2.35 3.97 1.57
H -0.79 -4.46 1.91
H 1.08 -1.45 -0.72
H 4.76 1.75 -0.83
C -2.25 -4.20 0.29
C 0.66 0.60 -1.19
H 3.33 -0.14 -0.99
O -2.62 -2.28 -1.07
C 0.21 -0.84 -0.94
H 0.71 -0.84 1.80
H 4.06 0.16 -2.58
N -3.21 -4.96 -0.31
O -0.79 1.95 0.93
H -1.67 -0.35 -0.03
C -2.03 -2.81 -0.16
S 1.80 0.75 -2.60
H 1.81 1.94 -0.13
C 0.37 1.16 1.14
C -0.50 3.32 0.70
H -1.62 5.13 0.44
N 1.28 1.10 0.03
C 3.41 0.58 -1.81
H 0.06 3.44 -0.24
O -1.07 -2.23 0.59
C -0.13 -0.24 1.47
SMILES: CCO[C@H]1C[C@H](OC(=O)c2csnn2)C[C@H](SCN)N1

38
C11H18N4O3S2
N 3.05 -5.46 1.02
N 2.31 -4.42 0.97
N -1.27 1.25 1.62
C 0.12 -0.90 0.43
H -4.62 1.94 -2.09
H -3.10 2.22 -0.16
C -3.46 1.22 -0.44
S -0.17 2.21 -0.73
H 0.49 2.32 1.55
C -0.00 1.53 0.98
H -1.73 -1.95 0.71
H 2.84 2.28 -0.00
C 0.86 0.27 1.03
H 1.08 3.97 -1.61
N 2.59 2.76 -0.85
H 4.13 -3.42 -1.63
C 2.64 -3.55 -0.02
C 3.70 -3.95 -0.79
C 1.91 -2.28 -0.25
C -1.18 -1.13 1.16
H 1.09 0.05 2.08
H -2.91 0.03 1.74
C -3.84 1.21 -1.90
C -2.02 0.13 1.11
H -0.04 -0.74 -0.63
H -1.84 2.08 1.68
H -4.19 0.22 -2.19
S 4.23 -5.43 -0.21
O 2.23 -1.50 -1.12
H -0.97 -1.38 2.20
H 1.23 3.97 0.14
H 1.79 0.44 0.49
C 1.27 3.34 -0.75
H -4.32 0.98 0.20
H -2.97 1.46 -2.51
O 0.90 -2.11 0.59
O -2.44 0.26 -0.24
H 2.62 2.08 -1.60
SMILES: CCO[C@H]1C[C@H](OC(=O)c2csnn2)C[C@@H](SCN)N1

38
C11H18N4O3S2
C 1.30 -0.43 1.11
O -0.86 1.29 0.12
C 1.97 -1.97 3.37
S 2.55 -0.56 2.41
H 0.06 -2.33 -1.50
H -2.00 0.09 1.35
C 0.16 -1.45 -0.87
H 1.13 2.20 -1.67
C -1.07 0.03 0.78
H -2.07 3.47 1.11
H 0.05 0.55 2.37
C -2.05 1.90 -0.35
H 2.37 -1.80 4.37
C 1.24 -1.64 0.18
H 1.64 0.44 0.54
H -2.73 1.14 -0.76
H -3.63 3.19 0.32
H -1.52 -2.00 0.31
C -0.07 -0.15 -2.84
C -2.74 2.71 0.73
H 3.36 -3.30 2.68
H 0.88 -1.91 3.42
O 0.61 -0.36 -1.70
H 2.21 -1.78 -0.30
O -0.89 -0.90 -3.30
N 0.34 2.64 -5.06
S 1.01 3.51 -3.76
C 0.30 1.16 -3.41
C -1.17 -1.11 -0.23
H -3.05 2.08 1.56
H 2.07 -4.01 3.39
H -1.75 2.54 -1.18
N 2.35 -3.25 2.77
H 1.03 -2.53 0.76
N 0.02 1.45 -4.72
H -1.91 -0.88 -0.99
C 0.86 2.20 -2.71
N -0.01 -0.22 1.71
SMILES: CCO[C@H]1C[C@@H](OC(=O)c2csnn2)C[C@H](SCN)N1

38
C11H18N4O3S2
C -1.72 -2.17 2.53
H -1.82 1.02 0.25
N -3.75 -3.28 5.28
C -0.50 0.41 -1.34
H 3.83 -0.69 -0.01
C -1.52 0.09 -0.25
H -1.10 2.16 -5.34
H 0.87 -0.99 2.00
H -0.30 3.38 -4.60
H -2.42 -0.37 -0.68
H 4.85 0.85 -1.68
O -1.85 -1.03 1.82
H -0.71 -1.82 0.31
C -0.89 -0.84 0.76
H 4.48 0.76 0.74
C 3.85 1.04 -1.29
C -3.74 -1.30 3.84
S -1.23 1.56 -2.51
H 0.57 1.84 -0.38
H 3.12 0.65 -2.00
H 3.70 2.12 -1.22
H -0.26 -0.52 -1.88
H 0.19 0.64 1.87
C 0.08 1.55 -3.79
C 0.40 -0.28 1.32
O 2.48 0.67 0.73
H -3.90 -0.37 3.32
H 1.01 1.86 -3.32
H 1.64 -0.87 -0.34
H 0.19 0.53 -4.15
C 3.71 0.39 0.07
N 0.75 0.94 -0.82
S -4.66 -1.85 5.13
N -2.81 -3.32 4.42
C 1.35 0.05 0.18
O -0.89 -3.01 2.34
N -0.22 2.42 -4.90
C -2.77 -2.24 3.58
SMILES: CCO[C@H]1C[C@@H](OC(=O)c2csnn2)C[C@@H](SCN)N1

34
C13H18N2Si
C -0.23 3.40 -2.07
H -0.18 -4.83 1.30
C 0.69 -2.36 3.21
H -2.06 -0.11 0.68
C -0.06 -0.89 0.65
H 1.74 -2.34 2.94
C 0.78 2.51 -1.81
H -2.31 3.91 -1.77
C -0.78 1.16 -0.48
C 1.54 0.45 -0.61
C -2.21 -2.40 2.22
H -0.68 -4.00 -0.17
N 2.30 3.59 -3.36
N 2.08 2.70 -2.29
C -1.53 3.19 -1.55
C -1.04 0.02 0.32
C 0.53 1.37 -0.97
H -2.87 -2.45 1.35
C -1.81 2.09 -0.78
H 1.51 3.56 -4.01
H -2.46 -1.51 2.79
H -2.42 -3.27 2.85
H 2.56 0.60 -0.92
C -0.03 -3.93 0.70
H -2.81 1.92 -0.40
Si -0.41 -2.40 1.70
H -0.05 4.27 -2.67
C 1.25 -0.64 0.17
H 0.52 -3.24 3.84
H 2.35 4.52 -2.99
H 2.57 1.84 -2.47
H 1.00 -3.93 0.36
H 2.05 -1.33 0.43
H 0.49 -1.47 3.82
SMILES: C[Si](C)(C)c1ccc2c(NN)cccc2c1